Conformers, calculated (isolated molecules, atoms numbered as in the SMILES, hydrogens last, from a machine-learned potential, ±0.004 eV):

**CC(C)(C)CC(=O)SCc1ccc(N)cc1**

conformer	shape	ΔE (eV)
1	C1-C2-C5-C6 -68°; C2-C5-C6-O7 71°; C5-C6-S8-C9 172°; C6-S8-C9-C10 -84°; S8-C9-C10-C11 96°	0.000
2	C1-C2-C5-C6 -174°; C2-C5-C6-O7 -73°; C5-C6-S8-C9 -171°; C6-S8-C9-C10 82°; S8-C9-C10-C11 80°	0.000
3	C1-C2-C5-C6 -53°; C2-C5-C6-O7 -70°; C5-C6-S8-C9 -170°; C6-S8-C9-C10 80°; S8-C9-C10-C11 -102°	0.000
4	C1-C2-C5-C6 -174°; C2-C5-C6-O7 -74°; C5-C6-S8-C9 -168°; C6-S8-C9-C10 78°; S8-C9-C10-C11 -101°	0.001
5	C1-C2-C5-C6 -176°; C2-C5-C6-O7 -70°; C5-C6-S8-C9 -179°; C6-S8-C9-C10 175°; S8-C9-C10-C11 -82°	0.061

**CS(=O)(=O)[C@H]1CC[C@H]2COCC[C@@H]21**

conformer	shape	ΔE (eV)
1	C1-S2-C5-C6 64°; C7 on C8 equatorial; C5 on C13 equatorial	0.000
2	C1-S2-C5-C6 -179°; C7 on C8 equatorial; C5 on C13 equatorial	0.040
3	C1-S2-C5-C6 -62°; C7 on C8 equatorial; C5 on C13 equatorial	0.060
4	C1-S2-C5-C6 68°	0.242
5	C1-S2-C5-C6 -176°	0.246

**CS(=O)(=O)[C@H]1CC[C@@H]2COCC[C@H]21**

conformer	shape	ΔE (eV)
1	C1-S2-C5-C6 60°; C7 on C8 equatorial; C5 on C13 equatorial	0.000
2	C1-S2-C5-C6 168°; C7 on C8 equatorial; C5 on C13 equatorial	0.023
3	C1-S2-C5-C6 -63°; C7 on C8 equatorial; C5 on C13 equatorial	0.065
4	C1-S2-C5-C6 59°	0.224
5	C1-S2-C5-C6 167°	0.242

**CS(=O)(=O)[C@H]1CC[C@@H]2COCC[C@@H]21**

conformer	shape	ΔE (eV)
1	C1-S2-C5-C6 62°; C7 on C8 axial; C5 on C13 equatorial	0.000
2	C1-S2-C5-C6 68°; C7 on C8 equatorial; C5 on C13 axial	0.012
3	C1-S2-C5-C6 -177°; C7 on C8 equatorial; C5 on C13 axial	0.045
4	C1-S2-C5-C6 -59°; C7 on C8 equatorial; C5 on C13 axial	0.062
5	C1-S2-C5-C6 60°	0.126

**CC(C)(C)c1cccc(/C=C/CS(C)(=O)=O)c1**

conformer	shape	ΔE (eV)
1	C1-C2-C5-C6 -61°; C8-C9-C10-C11 167°; C10-C11-C12-S13 -116°; C11-C12-S13-C14 66°	0.000
2	C1-C2-C5-C6 -2°; C8-C9-C10-C11 165°; C10-C11-C12-S13 -116°; C11-C12-S13-C14 66°	0.003
3	C1-C2-C5-C6 0°; C8-C9-C10-C11 174°; C10-C11-C12-S13 -115°; C11-C12-S13-C14 63°	0.004
4	C1-C2-C5-C6 2°; C8-C9-C10-C11 11°; C10-C11-C12-S13 116°; C11-C12-S13-C14 -65°	0.004
5	C1-C2-C5-C6 3°; C8-C9-C10-C11 -161°; C10-C11-C12-S13 91°; C11-C12-S13-C14 55°	0.079

**CC(C)(C)c1cccc(/C=C\CS(C)(=O)=O)c1**

conformer	shape	ΔE (eV)
1	C1-C2-C5-C6 4°; C8-C9-C10-C11 -133°; C10-C11-C12-S13 -114°; C11-C12-S13-C14 -176°	0.000
2	C1-C2-C5-C6 0°; C8-C9-C10-C11 -137°; C10-C11-C12-S13 -108°; C11-C12-S13-C14 -56°	0.007
3	C1-C2-C5-C6 -1°; C8-C9-C10-C11 132°; C10-C11-C12-S13 -111°; C11-C12-S13-C14 67°	0.035
4	C1-C2-C5-C6 -2°; C8-C9-C10-C11 -55°; C10-C11-C12-S13 -106°; C11-C12-S13-C14 66°	0.043